Isomers of C5H8O3S2, computed (isolated molecules, 298.15 K, ±0.8 kJ/mol)

{"isomer": "C[S@](=O)[C@H]1COC(=O)[C@H]1S", "delta_h_relative_to_the_lowest_isomer_listed_kj_per_mol": 8.8}
{"isomer": "C[S@](=O)[C@@H]1COC(=O)[C@@H]1S", "delta_h_relative_to_the_lowest_isomer_listed_kj_per_mol": 5.3}
{"isomer": "C[S@](=O)[C@H]1COC(=O)[C@@H]1S", "delta_h_relative_to_the_lowest_isomer_listed_kj_per_mol": 3.7}
{"isomer": "C[S@](=O)[C@@H]1COC(=O)[C@H]1S", "delta_h_relative_to_the_lowest_isomer_listed_kj_per_mol": 0.0}